## Conformers, calculated (isolated molecules, atoms numbered as in the SMILES, hydrogens last, ±0.4 kJ/mol)

### CCC[P@@](C)N1[C@@H](F)SC[C@]1(C(N)=O)C(=O)C[Si](C)(C)C

conformer	shape	relative energy (kJ/mol)
1	C1-C2-C3-P4 67°; C2-C3-P4-C5 77°; C3-P4-N6-C7 -42°; C10-C11-C12-N13 122°; C11-C12-N13-H35 -21°	0.0
2	C1-C2-C3-P4 70°; C2-C3-P4-C5 166°; C3-P4-N6-C7 -55°; C10-C11-C12-N13 -174°; C11-C12-N13-H35 -170°	11.7
3	C1-C2-C3-P4 62°; C2-C3-P4-C5 69°; C3-P4-N6-C7 -54°; C10-C11-C12-N13 134°; C11-C12-N13-H35 -26°	16.1
4	C1-C2-C3-P4 -63°; C2-C3-P4-C5 97°; C3-P4-N6-C7 -48°; C10-C11-C12-N13 177°; C11-C12-N13-H35 170°	16.5

### CCC[P@@](C)c1ccc(OC(=O)[C@@H]2CSC[C@H](S(N)(=O)=O)C2)[nH]1

conformer	shape	relative energy (kJ/mol)
1	C1-C2-C3-P4 -179°; C2-C3-P4-C5 -171°; C3-P4-C6-C7 127°; C8-C9-O10-C11 180°; C9-O10-C11-O12 0°; C11 on C13 equatorial; S18 on C17 equatorial; hydrogen bond N23-H···O12 2.03 Å	0.0
2	C1-C2-C3-P4 177°; C2-C3-P4-C5 75°; C3-P4-C6-C7 126°; C8-C9-O10-C11 174°; C9-O10-C11-O12 0°; C11 on C13 equatorial; S18 on C17 equatorial; hydrogen bond N23-H···O12 2.04 Å	1.9
3	C1-C2-C3-P4 67°; C2-C3-P4-C5 77°; C3-P4-C6-C7 131°; C8-C9-O10-C11 -175°; C9-O10-C11-O12 -1°; C11 on C13 equatorial; S18 on C17 equatorial; hydrogen bond N23-H···O12 2.04 Å	5.1
4	C1-C2-C3-P4 66°; C2-C3-P4-C5 74°; C3-P4-C6-C7 -56°; C8-C9-O10-C11 10°; C9-O10-C11-O12 1°; C11 on C13 equatorial; S18 on C17 equatorial	8.4

### CCC[P@@](C)c1ccc(OC(=O)[C@H]2CSC[C@@H](S(N)(=O)=O)C2)[nH]1

conformer	shape	relative energy (kJ/mol)
1	C1-C2-C3-P4 178°; C2-C3-P4-C5 75°; C3-P4-C6-C7 125°; C8-C9-O10-C11 176°; C9-O10-C11-O12 -2°; C11 on C13 equatorial; S18 on C17 equatorial; hydrogen bond N23-H···O12 2.04 Å	0.0
2	C1-C2-C3-P4 176°; C2-C3-P4-C5 73°; C3-P4-C6-C7 -50°; C8-C9-O10-C11 180°; C9-O10-C11-O12 1°; C11 on C13 equatorial; S18 on C17 equatorial; hydrogen bond N23-H···O12 2.07 Å	0.5
3	C1-C2-C3-P4 177°; C2-C3-P4-C5 -58°; C3-P4-C6-C7 109°; C8-C9-O10-C11 180°; C9-O10-C11-O12 -2°; C11 on C13 equatorial; S18 on C17 equatorial; hydrogen bond N23-H···O12 2.03 Å	2.4
4	C1-C2-C3-P4 75°; C2-C3-P4-C5 -180°; C3-P4-C6-C7 133°; C8-C9-O10-C11 -169°; C9-O10-C11-O12 -1°; C11 on C13 equatorial; S18 on C17 equatorial; hydrogen bond N23-H···O12 2.05 Å	4.3
5	C1-C2-C3-P4 68°; C2-C3-P4-C5 77°; C3-P4-C6-C7 -58°; C8-C9-O10-C11 -178°; C9-O10-C11-O12 0°; C11 on C13 equatorial; S18 on C17 equatorial; hydrogen bond N23-H···O12 2.06 Å	5.3

### CCC[P@@](C)c1ccc(OC(=O)[C@H]2CSC[C@H](S(N)(=O)=O)C2)[nH]1

conformer	shape	relative energy (kJ/mol)
1	C1-C2-C3-P4 -65°; C2-C3-P4-C5 -170°; C3-P4-C6-C7 130°; C8-C9-O10-C11 -174°; C9-O10-C11-O12 -2°; C11 on C13 equatorial; S18 on C17 axial; hydrogen bond N23-H···O12 2.04 Å	0.0
2	C1-C2-C3-P4 67°; C2-C3-P4-C5 174°; C3-P4-C6-C7 -54°; C8-C9-O10-C11 169°; C9-O10-C11-O12 4°; C11 on C13 equatorial; S18 on C17 axial; hydrogen bond N23-H···O12 2.08 Å	4.8
3	C1-C2-C3-P4 80°; C2-C3-P4-C5 -176°; C3-P4-C6-C7 126°; C8-C9-O10-C11 -179°; C9-O10-C11-O12 -2°; hydrogen bond N23-H···O12 2.03 Å	7.7
4	C1-C2-C3-P4 -64°; C2-C3-P4-C5 -170°; C3-P4-C6-C7 125°; C8-C9-O10-C11 176°; C9-O10-C11-O12 -2°; hydrogen bond N23-H···O12 2.04 Å	9.3
5	C1-C2-C3-P4 -68°; C2-C3-P4-C5 -173°; C3-P4-C6-C7 -52°; C8-C9-O10-C11 -176°; C9-O10-C11-O12 2°; hydrogen bond N23-H···O12 2.07 Å	10.7

### CCC[P@@](C)c1cncc(C#N)c1Br

conformer	shape	relative energy (kJ/mol)
1	C1-C2-C3-P4 174°; C2-C3-P4-C5 -66°; C3-P4-C6-C7 -108°	0.0
2	C1-C2-C3-P4 -176°; C2-C3-P4-C5 180°; C3-P4-C6-C7 -1°	1.4
3	C1-C2-C3-P4 -177°; C2-C3-P4-C5 -174°; C3-P4-C6-C7 -82°	3.6
4	C1-C2-C3-P4 -94°; C2-C3-P4-C5 -61°; C3-P4-C6-C7 -103°	5.9
5	C1-C2-C3-P4 -173°; C2-C3-P4-C5 -35°; C3-P4-C6-C7 9°	7.0